Enthalpies of isomers of C12H16N4O4, calculated (gas phase, 298.15 K, machine-learned potential, ±0.3 kcal/mol):

| isomer | relative enthalpy (kcal/mol) |
| --- | --- |
| CC(=O)[C@H]1CCN(/C=N/O)C[C@@H]1C(=O)Nc1ccno1 | 0.0 |
| CC(=O)[C@H]1CCN(/C=N/O)C[C@H]1C(=O)Nc1ccno1 | 0.4 |
| CC(=O)[C@H]1CCN(/C=N\O)C[C@H]1C(=O)Nc1ccno1 | 1.5 |
| CC(=O)[C@H]1CCN(/C=N\O)C[C@@H]1C(=O)Nc1ccno1 | 1.7 |